A relaxed molecule, calculated positions (Å). Atoms in the order of the SMILES, hydrogens last

atom x y z
O1 1.166 1.189 -0.543
C2 0.462 0.225 -0.324
C3 0.929 -0.926 0.539
C4 0.873 -0.554 2.004
F5 -0.454 -0.392 2.382
N6 -0.817 0.123 -0.794
C7 -1.362 1.095 -1.667
Cl8 -1.240 0.609 -3.401
H9 1.965 -1.126 0.270
H10 0.343 -1.830 0.372
H11 1.298 -1.340 2.624
H12 1.391 0.386 2.187
H13 -1.339 -0.715 -0.611
H14 -2.417 1.246 -1.476
H15 -0.798 2.013 -1.561

Bonds of each atom but hydrogen, with their lengths:
O1: C2 1.214
C2: O1 1.214, C3 1.513, N6 1.366
C3: C2 1.513, C4 1.513, H9 1.089, H10 1.090
C4: C3 1.513, F5 1.389, H11 1.088, H12 1.089
F5: C4 1.389
N6: C2 1.366, C7 1.416, H13 1.004
C7: N6 1.416, Cl8 1.805, H14 1.083, H15 1.083
Cl8: C7 1.805

Double bond: O1=C2

SMILES: O=C(CCF)NCCl